Dissociation curves of c1cnc[nH]1 and NN, H···N (calculated, isolated molecules, molecules kept rigid in the shapes that they have in contact, zero with the same shapes far apart, ±0.4 kJ/mol)

distance (Å),energy (kJ/mol)
1.59,-13.8
1.79,-31.4
1.99,-35.3
2.19,-33.3
2.39,-29.1
2.69,-22.4
2.99,-16.8
3.49,-10.6
3.99,-6.9
4.99,-3.4
5.99,-1.9
7.99,-0.8